Calculated bond strengths of O=C(OC1(C(=O)Nc2csnn2)CCCCCC1)c1ccccc1 (isolated molecules, 298.15 K, ±0.8 kcal/mol)

bond	radicals formed	bond dissociation enthalpy (kcal/mol)
C-O	O=[C]c1ccccc1 + [O]C1(C(=O)Nc2csnn2)CCCCCC1	95.2
C-O	[O]C(=O)c1ccccc1 + O=C(Nc1csnn1)[C]1CCCCCC1	78.1
C-C	O=C(O[C]1CCCCCC1)c1ccccc1 + O=[C]Nc1csnn1	84.7
C-N	O=[C]C1(OC(=O)c2ccccc2)CCCCCC1 + [NH]c1csnn1	85.1
C-N	[NH]C(=O)C1(OC(=O)c2ccccc2)CCCCCC1 + [c]1csnn1	115.4
C-C	O=[C]OC1(C(=O)Nc2csnn2)CCCCCC1 + phenyl radical, [c]1ccccc1	107.2
N-H	O=C(OC1(C(=O)[N]c2csnn2)CCCCCC1)c1ccccc1 + hydrogen atom, [H]	96.9
C-H	O=C(OC1(C(=O)Nc2[c]snn2)CCCCCC1)c1ccccc1 + hydrogen atom, [H]	119.4
C-H	O=C(OC1(C(=O)Nc2csnn2)[CH]CCCCC1)c1ccccc1 + hydrogen atom, [H]	95.6
C-H	O=C(OC1(C(=O)Nc2csnn2)C[CH]CCCC1)c1ccccc1 + hydrogen atom, [H]	97.5
C-H	O=C(OC1(C(=O)Nc2csnn2)CC[CH]CCC1)c1ccccc1 + hydrogen atom, [H]	98.4
C-H	O=C(OC1(C(=O)Nc2csnn2)CCCCCC1)c1[c]cccc1 + hydrogen atom, [H]	112.6
C-H	O=C(OC1(C(=O)Nc2csnn2)CCCCCC1)c1c[c]ccc1 + hydrogen atom, [H]	113.0
C-H	O=C(OC1(C(=O)Nc2csnn2)CCCCCC1)c1cc[c]cc1 + hydrogen atom, [H]	112.9